## Electron affinities of radicals, calculated (isolated molecules, 298.15 K, machine-learned potential, ±2 kJ/mol)

radical: anion | electron affinity (kJ/mol)
CSC1CCN([NH])C1: CSC1CCN([NH-])C1 | 34
[CH2]C(=O)ON1CCC(SC)C1: [CH2-]C(=O)ON1CCC(SC)C1 | 184
[CH2]S(=O)(=O)N1CCC(SC)C1: [CH2-]S(=O)(=O)N1CCC(SC)C1 | 219
CSC1CCN(C[O])C1: CSC1CCN(C[O-])C1 | 224